Proton affinities, calculated (gas phase, 298.15 K, ±0.5 kcal/mol)

COc1ccc(F)cc1Cc1ccccc1

ion formed: atom, proton affinity (kcal/mol)
- C[OH+]c1ccc(F)cc1Cc1ccccc1: O, 198.0

N#CC(NC1CO1)C(=O)O

- N#CC([NH2+]C1CO1)C(=O)O: N, 200.3
- [NH+]#CC(NC1CO1)C(=O)O: N, 188.4

c1cn[nH]c1

- c1c[nH][nH+]c1: N, 213.3

CSCC(=O)NCF

- CSCC(=[OH+])NCF: O, 206.6
- C[SH+]CC(=O)NCF: S, 199.4

CCCN(C)C(=O)CCl

- CCCN(C)C(=[OH+])CCl: O, 217.4

CN(C)c1nc(C2CC2)co1

- CN(C)c1[nH+]c(C2CC2)co1: N, 230.8
- C[NH+](C)c1nc(C2CC2)co1: N, 211.5

O=C(O)CCc1ccncc1

- O=C(O)CCc1cc[nH+]cc1: N, 228.4
- OC(=[OH+])CCc1ccncc1: O, 194.8

CCOC(F)(F)F

- CC[OH+]C(F)(F)F: O, 165.7

CC(=O)OC1CCCC(C(N)=O)O1

- CC(=O)OC1CCCC(C(N)=O)[OH+]1: O, 200.5

OCCc1ccc(O)s1

- Oc1ccc(CC[OH2+])s1: O, 193.9
- OCCc1ccc([OH2+])s1: O, 177.5

CCCC(Br)C(=O)NCC

- CCCC(Br)C(=[OH+])NCC: O, 212.7